**Computed conformers (gas phase, atoms numbered as in the SMILES, hydrogens last, from a machine-learned potential, ±0.1 kcal/mol)**

O=C(NC1CC1)[C@@H]1CCC[C@H]2CC[C@@H]3CCCN[C@]321:

| conformer | shape | ΔE (kcal/mol) |
| --- | --- | --- |
| 1 | O1-C2-N3-C4 -1°; C2-N3-C4-C5 79°; O1-C2-C7-C8 46°; C2 on C7 axial; C12 on C11 equatorial; N18 on C19 axial; C14 on C19 equatorial; C13 on C14 equatorial; C7 on C19 axial; C11 on C19 equatorial | 0.00 |
| 2 | O1-C2-N3-C4 -1°; C2-N3-C4-C5 77°; O1-C2-C7-C8 4°; C2 on C7 axial; C12 on C11 equatorial; N18 on C19 axial; C14 on C19 equatorial; C13 on C14 equatorial; C7 on C19 axial; C11 on C19 equatorial | 0.06 |
| 3 | O1-C2-N3-C4 6°; C2-N3-C4-C5 -146°; O1-C2-C7-C8 47°; C2 on C7 axial; C12 on C11 equatorial; N18 on C19 axial; C14 on C19 equatorial; C13 on C14 equatorial; C7 on C19 axial; C11 on C19 equatorial | 0.43 |
| 4 | O1-C2-N3-C4 1°; C2-N3-C4-C5 -146°; O1-C2-C7-C8 -178°; C2 on C7 axial; C12 on C11 equatorial; N18 on C19 axial; C14 on C19 equatorial; C13 on C14 equatorial; C7 on C19 axial; C11 on C19 equatorial | 0.51 |
| 5 | O1-C2-N3-C4 4°; C2-N3-C4-C5 -76°; O1-C2-C7-C8 61°; C2 on C7 axial; C12 on C11 equatorial; N18 on C19 axial; C14 on C19 equatorial; C13 on C14 equatorial; C7 on C19 axial; C11 on C19 equatorial | 0.69 |

O=C(NC1CC1)[C@@H]1CSC[C@@H]2C[C@@H]21:

| conformer | shape | ΔE (kcal/mol) |
| --- | --- | --- |
| 1 | O1-C2-N3-C4 0°; C2-N3-C4-C5 73°; O1-C2-C7-C8 -33° | 0.00 |
| 2 | O1-C2-N3-C4 -8°; C2-N3-C4-C5 154°; O1-C2-C7-C8 -147° | 0.18 |
| 3 | O1-C2-N3-C4 -3°; C2-N3-C4-C5 -139°; O1-C2-C7-C8 -144° | 0.36 |
| 4 | O1-C2-N3-C4 -3°; C2-N3-C4-C5 144°; O1-C2-C7-C8 34° | 0.77 |
| 5 | O1-C2-N3-C4 174°; C2-N3-C4-C5 146°; O1-C2-C7-C8 32° | 1.73 |